# Reaction enthalpies from bond strengths, computed (isolated molecules, 298.15 K, bond dissociation enthalpies in kJ/mol, ±2 kJ/mol)

C=CC(OC=CCN)N(C)C + N -> NC=CCN + C=CC(O)N(C)C
Broken: C-O in C=CC(OC=CCN)N(C)C 418.0, N-H in N 448.6
Formed: C-N in NC=CCN 433.5, O-H in C=CC(O)N(C)C 443.3
ΔH = 866.6 - 876.8 = -10.2 kJ/mol

Nc1ccc(C#CCC2CCC2)cc1 + ClCl -> Cl + Nc1ccc(C#CC(Cl)C2CCC2)cc1
Broken: H-C in Nc1ccc(C#CCC2CCC2)cc1 356.1, Cl-Cl in ClCl 242.0
Formed: H-Cl in Cl 431.1, C-Cl in Nc1ccc(C#CC(Cl)C2CCC2)cc1 286.1
ΔH = 598.1 - 717.2 = -119.1 kJ/mol